Calculated positions (Å) and forces (eV/Å, ±0.009), distorted molecules. Atoms in the order of the SMILES, hydrogens last

Cl[C@@H]1CC[C@H]1Br

Energy above the relaxed shape: 0.178 eV

atom x y z Fx Fy Fz
Cl1 1.307 -1.971 1.104 -0.219 -0.239 0.063
C2 0.592 -0.816 -0.016 1.348 0.833 0.411
C3 0.895 0.699 0.261 0.062 -0.728 -1.591
C4 -0.538 0.950 -0.310 0.042 1.470 2.219
C5 -0.855 -0.477 0.024 -1.327 -0.828 1.481
Br6 -2.092 -1.470 -1.074 0.062 0.007 -0.097
H7 0.910 -1.069 -1.001 0.234 -0.288 -0.685
H8 1.754 1.117 -0.282 -0.369 -0.151 0.106
H9 1.015 0.896 1.298 -0.205 0.146 0.856
H10 -1.105 1.749 0.228 0.223 -0.775 -0.669
H11 -0.532 1.110 -1.343 0.047 0.370 -1.512
H12 -1.224 -0.597 1.061 0.099 0.180 -0.582

C[C@@H](CCN)N=[N+]=[N-]

Energy above the relaxed shape: 5.090 eV

atom x y z Fx Fy Fz
C1 -1.263 1.779 0.971 1.810 -2.644 1.403
C2 -0.442 0.304 0.593 6.440 9.820 -2.109
C3 0.230 0.414 -0.893 -9.732 12.079 5.828
C4 0.924 -0.589 -1.294 -3.647 -6.844 -4.746
N5 -0.022 -1.732 -1.256 2.054 -3.625 -0.077
N6 0.739 0.299 1.590 0.141 -3.792 0.478
N7 1.049 -0.977 1.881 -0.249 1.519 -1.028
N8 1.425 -2.048 2.096 -0.793 2.346 -0.161
H9 -0.457 2.522 0.848 -0.765 0.047 0.353
H10 -2.121 1.958 0.342 0.009 -0.058 -0.371
H11 -1.641 1.663 2.075 0.973 0.430 -2.069
H12 -1.051 -0.316 0.883 -6.028 -7.218 1.853
H13 0.634 1.453 -0.850 1.113 -0.926 0.271
H14 -0.689 0.882 -1.490 1.273 -2.133 0.221
H15 1.121 -0.386 -2.238 2.163 0.430 -4.533
H16 1.673 -0.751 -0.757 6.527 -1.754 4.363
H17 -0.775 -1.639 -1.993 1.677 -0.624 0.896
H18 0.643 -2.679 -1.291 -2.964 2.946 -0.569